Electron affinities of radicals (computed, isolated molecules, 298.15 K, ±2 kJ/mol)

| radical | anion | electron affinity (kJ/mol) |
| --- | --- | --- |
| O=C(O)[C]1C=CC1 | O=C(O)[C-]1C=CC1 | 149 |
| [CH2]C(=O)Oc1ccc2ccc(S)cc2n1 | [CH2-]C(=O)Oc1ccc2ccc(S)cc2n1 | 241 |
| CC(=O)Oc1ccc2ccc([S])cc2n1 | CC(=O)Oc1ccc2ccc([S-])cc2n1 | 273 |
| [O]C(=O)C1C=CC1 | O=C([O-])C1C=CC1 | 330 |